**Calculated bond lengths and angles of CO[C@H]1N[C@]2(F)C[C@@](CSC)(P(C)C)[C@@H](C)[C@@]23CCN[C@H]13 (isolated molecules, atoms numbered as in the SMILES, hydrogens last)**

| bond | length (Å) |
| --- | --- |
| C1-O2 | 1.411 |
| O2-C3 | 1.404 |
| C3-N4 | 1.469 |
| N4-C5 | 1.440 |
| C5-F6 | 1.397 |
| C5-C7 | 1.516 |
| C7-C8 | 1.555 |
| C8-C9 | 1.528 |
| C9-S10 | 1.820 |
| S10-C11 | 1.799 |
| C8-P12 | 1.885 |
| P12-C13 | 1.842 |
| P12-C14 | 1.842 |
| C8-C15 | 1.568 |
| C15-C16 | 1.522 |
| C15-C17 | 1.551 |
| C17-C18 | 1.523 |
| C18-C19 | 1.562 |
| C19-N20 | 1.496 |
| N20-C21 | 1.448 |
| C21-C3 | 1.510 |
| C17-C5 | 1.527 |
| C21-C17 | 1.514 |

| angle | value (degrees) |
| --- | --- |
| C1-O2-C3 | 112.3 |
| O2-C3-N4 | 113.5 |
| O2-C3-C21 | 109.3 |
| N4-C3-C21 | 100.1 |
| C3-N4-C5 | 112.8 |
| N4-C5-F6 | 109.6 |
| N4-C5-C7 | 114.5 |
| N4-C5-C17 | 103.2 |
| F6-C5-C7 | 109.5 |
| F6-C5-C17 | 111.9 |
| C7-C5-C17 | 107.9 |
| C5-C7-C8 | 105.7 |
| C7-C8-C9 | 113.4 |
| C7-C8-P12 | 105.1 |